Tautomers (computed, isolated molecules, 298.15 K, ±0.3 to 0.7 kcal/mol):

{"tautomer_a": "CC=CC(=O)C(O)=CC(F)F", "tautomer_b": "C=CCC(=O)C(=O)CC(F)F", "delta_h_a_to_b_kcal_per_mol": 1.9, "delta_g_a_to_b_kcal_per_mol": 1.8, "b_at_equilibrium": 5}
{"tautomer_a": "C=CC=C(O)C(O)=CC(F)F", "tautomer_b": "C=CCC(=O)C(=O)CC(F)F", "delta_h_a_to_b_kcal_per_mol": -10.6, "delta_g_a_to_b_kcal_per_mol": -11.3, "b_at_equilibrium": ">99"}
{"tautomer_a": "C=CC=C(O)C(=O)CC(F)F", "tautomer_b": "C=CCC(=O)C(=O)CC(F)F", "delta_h_a_to_b_kcal_per_mol": 2.5, "delta_g_a_to_b_kcal_per_mol": 1.6, "b_at_equilibrium": 6}
{"tautomer_a": "CC=CC(=O)C(=O)CC(F)F", "tautomer_b": "C=CCC(=O)C(=O)CC(F)F", "delta_h_a_to_b_kcal_per_mol": 5.1, "delta_g_a_to_b_kcal_per_mol": 5.1, "b_at_equilibrium": "<1"}
{"tautomer_a": "C=CCC(=O)C(O)=CC1CCC1", "tautomer_b": "C=CCC(=O)C(=O)CC1CCC1", "delta_h_a_to_b_kcal_per_mol": -1.2, "delta_g_a_to_b_kcal_per_mol": -1.2, "b_at_equilibrium": 89}
{"tautomer_a": "CCCC(O)C(=O)CC1=CC=C1", "tautomer_b": "C=CCC(=O)C(=O)CC1CCC1", "delta_h_a_to_b_kcal_per_mol": -43.4, "delta_g_a_to_b_kcal_per_mol": -42.9, "b_at_equilibrium": ">99"}
{"tautomer_a": "C=CC=C(O)C(=O)CC1CCC1", "tautomer_b": "C=CCC(=O)C(=O)CC1CCC1", "delta_h_a_to_b_kcal_per_mol": 4.0, "delta_g_a_to_b_kcal_per_mol": 3.4, "b_at_equilibrium": "<1"}
{"tautomer_a": "CC=CC(=O)C(O)C=C1CCC1", "tautomer_b": "C=CCC(=O)C(=O)CC1CCC1", "delta_h_a_to_b_kcal_per_mol": -4.7, "delta_g_a_to_b_kcal_per_mol": -4.5, "b_at_equilibrium": ">99"}
{"tautomer_a": "CC=CC(=O)C(O)=Cc1cccs1", "tautomer_b": "C=CCC(=O)C(=O)Cc1cccs1", "delta_h_a_to_b_kcal_per_mol": 7.9, "delta_g_a_to_b_kcal_per_mol": 7.2, "b_at_equilibrium": "<1"}
{"tautomer_a": "C=CC=C(O)C(=O)Cc1cccs1", "tautomer_b": "C=CCC(=O)C(=O)Cc1cccs1", "delta_h_a_to_b_kcal_per_mol": 3.0, "delta_g_a_to_b_kcal_per_mol": 1.9, "b_at_equilibrium": 4}
{"tautomer_a": "C=CCC(=O)C(O)=Cc1cccs1", "tautomer_b": "C=CCC(=O)C(=O)Cc1cccs1", "delta_h_a_to_b_kcal_per_mol": 3.1, "delta_g_a_to_b_kcal_per_mol": 2.1, "b_at_equilibrium": 3}
{"tautomer_a": "CC=CC(=O)C(=O)Cc1cccs1", "tautomer_b": "C=CCC(=O)C(=O)Cc1cccs1", "delta_h_a_to_b_kcal_per_mol": 4.5, "delta_g_a_to_b_kcal_per_mol": 4.3, "b_at_equilibrium": "<1"}
{"tautomer_a": "CC=CC=C(O)C(=O)CC", "tautomer_b": "C=CCCC(=O)C(=O)CC", "delta_h_a_to_b_kcal_per_mol": 5.7, "delta_g_a_to_b_kcal_per_mol": 5.3, "b_at_equilibrium": "<1"}
{"tautomer_a": "C=CC(O)C(=O)C=CCC", "tautomer_b": "C=CCCC(=O)C(=O)CC", "delta_h_a_to_b_kcal_per_mol": -8.8, "delta_g_a_to_b_kcal_per_mol": -9.3, "b_at_equilibrium": ">99"}
{"tautomer_a": "C=CC(O)C(O)=CC=CC", "tautomer_b": "C=CCCC(=O)C(=O)CC", "delta_h_a_to_b_kcal_per_mol": -17.5, "delta_g_a_to_b_kcal_per_mol": -18.0, "b_at_equilibrium": ">99"}
{"tautomer_a": "C=CC=CC(O)=C(O)CC", "tautomer_b": "C=CCCC(=O)C(=O)CC", "delta_h_a_to_b_kcal_per_mol": -10.3, "delta_g_a_to_b_kcal_per_mol": -11.0, "b_at_equilibrium": ">99"}
{"tautomer_a": "CC=CCC(=O)C(O)=CCl", "tautomer_b": "C=CCCC(=O)C(=O)CCl", "delta_h_a_to_b_kcal_per_mol": 1.1, "delta_g_a_to_b_kcal_per_mol": 0.2, "b_at_equilibrium": 44}
{"tautomer_a": "CC=CCC(=O)C(=O)CCl", "tautomer_b": "C=CCCC(=O)C(=O)CCl", "delta_h_a_to_b_kcal_per_mol": 2.1, "delta_g_a_to_b_kcal_per_mol": 2.1, "b_at_equilibrium": 3}
{"tautomer_a": "C=CCC=C(O)C(=O)CCl", "tautomer_b": "C=CCCC(=O)C(=O)CCl", "delta_h_a_to_b_kcal_per_mol": -1.8, "delta_g_a_to_b_kcal_per_mol": -2.8, "b_at_equilibrium": ">99"}
{"tautomer_a": "C=CC=CC(O)=C(O)CCl", "tautomer_b": "C=CCCC(=O)C(=O)CCl", "delta_h_a_to_b_kcal_per_mol": -5.9, "delta_g_a_to_b_kcal_per_mol": -7.0, "b_at_equilibrium": ">99"}
{"tautomer_a": "C=CCCC(=O)C(O)=Cc1ccc(N)cc1", "tautomer_b": "C=CCCC(=O)C(=O)Cc1ccc(N)cc1", "delta_h_a_to_b_kcal_per_mol": 1.0, "delta_g_a_to_b_kcal_per_mol": 1.1, "b_at_equilibrium": 13}
{"tautomer_a": "C=CCC=C(O)C(O)C=C1C=CC(=N)C=C1", "tautomer_b": "C=CCCC(=O)C(=O)Cc1ccc(N)cc1", "delta_h_a_to_b_kcal_per_mol": -38.9, "delta_g_a_to_b_kcal_per_mol": -39.1, "b_at_equilibrium": ">99"}
{"tautomer_a": "CC=CCC(=O)C(O)=Cc1ccc(N)cc1", "tautomer_b": "C=CCCC(=O)C(=O)Cc1ccc(N)cc1", "delta_h_a_to_b_kcal_per_mol": 2.7, "delta_g_a_to_b_kcal_per_mol": 2.8, "b_at_equilibrium": "<1"}
{"tautomer_a": "C=CCC=C(O)C(=O)CC1C=CC(=N)C=C1", "tautomer_b": "C=CCCC(=O)C(=O)Cc1ccc(N)cc1", "delta_h_a_to_b_kcal_per_mol": -28.9, "delta_g_a_to_b_kcal_per_mol": -28.7, "b_at_equilibrium": ">99"}
{"tautomer_a": "C=CC=CC(=O)C(C)O", "tautomer_b": "C=CCCC(=O)C(C)=O", "delta_h_a_to_b_kcal_per_mol": -4.1, "delta_g_a_to_b_kcal_per_mol": -5.3, "b_at_equilibrium": ">99"}
{"tautomer_a": "C=CC=CC(O)C(=C)O", "tautomer_b": "C=CCCC(=O)C(C)=O", "delta_h_a_to_b_kcal_per_mol": -19.5, "delta_g_a_to_b_kcal_per_mol": -20.6, "b_at_equilibrium": ">99"}
{"tautomer_a": "C=CC=CC(O)C(C)=O", "tautomer_b": "C=CCCC(=O)C(C)=O", "delta_h_a_to_b_kcal_per_mol": -6.0, "delta_g_a_to_b_kcal_per_mol": -6.6, "b_at_equilibrium": ">99"}
{"tautomer_a": "CC=CCC(=O)C(C)=O", "tautomer_b": "C=CCCC(=O)C(C)=O", "delta_h_a_to_b_kcal_per_mol": 1.7, "delta_g_a_to_b_kcal_per_mol": 1.7, "b_at_equilibrium": 5}
{"tautomer_a": "CC#CCC(O)=C(O)C=CCO", "tautomer_b": "CC#CCC(=O)C(=O)CCCO", "delta_h_a_to_b_kcal_per_mol": -15.0, "delta_g_a_to_b_kcal_per_mol": -14.8, "b_at_equilibrium": ">99"}
{"tautomer_a": "CC#CCC(O)C(=O)C=CCO", "tautomer_b": "CC#CCC(=O)C(=O)CCCO", "delta_h_a_to_b_kcal_per_mol": -7.9, "delta_g_a_to_b_kcal_per_mol": -7.8, "b_at_equilibrium": ">99"}
{"tautomer_a": "CC#CCC(=O)C(O)C=CCO", "tautomer_b": "CC#CCC(=O)C(=O)CCCO", "delta_h_a_to_b_kcal_per_mol": -12.0, "delta_g_a_to_b_kcal_per_mol": -11.2, "b_at_equilibrium": ">99"}
{"tautomer_a": "CC#CCC(=O)C(O)=CCCO", "tautomer_b": "CC#CCC(=O)C(=O)CCCO", "delta_h_a_to_b_kcal_per_mol": -1.9, "delta_g_a_to_b_kcal_per_mol": -2.1, "b_at_equilibrium": 97}
{"tautomer_a": "C=C(O)OCC(=O)C(O)=CC#CC", "tautomer_b": "CC#CCC(=O)C(=O)COC(C)=O", "delta_h_a_to_b_kcal_per_mol": -26.0, "delta_g_a_to_b_kcal_per_mol": -27.5, "b_at_equilibrium": ">99"}
{"tautomer_a": "C=C(O)OC=C(O)C(O)=CC#CC", "tautomer_b": "CC#CCC(=O)C(=O)COC(C)=O", "delta_h_a_to_b_kcal_per_mol": -31.9, "delta_g_a_to_b_kcal_per_mol": -32.8, "b_at_equilibrium": ">99"}
{"tautomer_a": "CC#CC=C(O)C(O)=COC(C)=O", "tautomer_b": "CC#CCC(=O)C(=O)COC(C)=O", "delta_h_a_to_b_kcal_per_mol": -6.4, "delta_g_a_to_b_kcal_per_mol": -6.7, "b_at_equilibrium": ">99"}
{"tautomer_a": "C=C(O)OCC(=O)C(=O)CC#CC", "tautomer_b": "CC#CCC(=O)C(=O)COC(C)=O", "delta_h_a_to_b_kcal_per_mol": -27.7, "delta_g_a_to_b_kcal_per_mol": -27.9, "b_at_equilibrium": ">99"}
{"tautomer_a": "CC(=O)C(O)=CBr", "tautomer_b": "CC(=O)C(=O)CBr", "delta_h_a_to_b_kcal_per_mol": -4.0, "delta_g_a_to_b_kcal_per_mol": -4.7, "b_at_equilibrium": ">99"}
{"tautomer_a": "C=C(O)C(O)=CBr", "tautomer_b": "CC(=O)C(=O)CBr", "delta_h_a_to_b_kcal_per_mol": -14.4, "delta_g_a_to_b_kcal_per_mol": -15.5, "b_at_equilibrium": ">99"}
{"tautomer_a": "C=C(O)C(=O)CBr", "tautomer_b": "CC(=O)C(=O)CBr", "delta_h_a_to_b_kcal_per_mol": -5.1, "delta_g_a_to_b_kcal_per_mol": -6.2, "b_at_equilibrium": ">99"}
{"tautomer_a": "CC(C)=CC(O)=C(C)O", "tautomer_b": "CC(=O)C(=O)CC(C)C", "delta_h_a_to_b_kcal_per_mol": -15.1, "delta_g_a_to_b_kcal_per_mol": -15.9, "b_at_equilibrium": ">99"}
{"tautomer_a": "C=C(C)CC(O)=C(C)O", "tautomer_b": "CC(=O)C(=O)CC(C)C", "delta_h_a_to_b_kcal_per_mol": -17.4, "delta_g_a_to_b_kcal_per_mol": -17.9, "b_at_equilibrium": ">99"}
{"tautomer_a": "C=C(C)CC(=O)C(C)O", "tautomer_b": "CC(=O)C(=O)CC(C)C", "delta_h_a_to_b_kcal_per_mol": -10.0, "delta_g_a_to_b_kcal_per_mol": -10.6, "b_at_equilibrium": ">99"}
{"tautomer_a": "C=C(C)CC(O)C(C)=O", "tautomer_b": "CC(=O)C(=O)CC(C)C", "delta_h_a_to_b_kcal_per_mol": -9.6, "delta_g_a_to_b_kcal_per_mol": -10.2, "b_at_equilibrium": ">99"}
{"tautomer_a": "CC(=O)C(O)=CC(F)F", "tautomer_b": "CC(=O)C(=O)CC(F)F", "delta_h_a_to_b_kcal_per_mol": -2.9, "delta_g_a_to_b_kcal_per_mol": -3.5, "b_at_equilibrium": ">99"}
{"tautomer_a": "C=C(O)C(O)=CC(F)F", "tautomer_b": "CC(=O)C(=O)CC(F)F", "delta_h_a_to_b_kcal_per_mol": -17.5, "delta_g_a_to_b_kcal_per_mol": -18.7, "b_at_equilibrium": ">99"}
{"tautomer_a": "C=C(O)C(=O)CC(F)F", "tautomer_b": "CC(=O)C(=O)CC(F)F", "delta_h_a_to_b_kcal_per_mol": -4.6, "delta_g_a_to_b_kcal_per_mol": -5.7, "b_at_equilibrium": ">99"}